**Calculated bond strengths (gas phase, 298.15 K, machine-learned potential, ±2 kJ/mol)**

CS(=O)(=O)CSSCCO:

| bond | radicals formed | bond dissociation enthalpy (kJ/mol) |
| --- | --- | --- |
| C-S | [CH2]S(C)(=O)=O + OCCS[S] | 261.4 |
| C-S | CS(=O)(=O)CS[S] + [CH2]CO | 269.1 |
| C-S | C[S](=O)=O + [CH2]SSCCO | 276.2 |
| S-S | CS(=O)(=O)C[S] + OCC[S] | 284.7 |
| C-S | methyl radical ([CH3]) + O=[S](=O)CSSCCO | 303.1 |
| C-C | [CH2]SSCS(C)(=O)=O + [CH2]O | 352.9 |
| C-H | CS(=O)(=O)CSSC[CH]O + hydrogen atom ([H]) | 384.5 |
| C-O | [CH2]CSSCS(C)(=O)=O + hydroxyl radical ([OH]) | 397.4 |
| C-H | CS(=O)(=O)CSS[CH]CO + hydrogen atom ([H]) | 399.0 |
| C-H | CS(=O)(=O)[CH]SSCCO + hydrogen atom ([H]) | 402.3 |
| C-H | [CH2]S(=O)(=O)CSSCCO + hydrogen atom ([H]) | 438.6 |
| O-H | CS(=O)(=O)CSSCC[O] + hydrogen atom ([H]) | 454.5 |

NC1CN(C(=O)O)CCO1:

| bond | radicals formed | bond dissociation enthalpy (kJ/mol) |
| --- | --- | --- |
| C-N | amino radical ([NH2]) + O=C(O)N1C[CH]OCC1 | 381.4 |
| C-H | NC1[CH]N(C(=O)O)CCO1 + hydrogen atom ([H]) | 394.5 |
| C-H | NC1CN(C(=O)O)[CH]CO1 + hydrogen atom ([H]) | 395.5 |
| C-H | N[C]1CN(C(=O)O)CCO1 + hydrogen atom ([H]) | 398.0 |
| C-N | NC1C[N]CCO1 + O=[C]O | 404.4 |
| C-H | NC1CN(C(=O)O)C[CH]O1 + hydrogen atom ([H]) | 406.8 |
| N-H | [NH]C1CN(C(=O)O)CCO1 + hydrogen atom ([H]) | 431.8 |
| C-O | NC1CN([C]=O)CCO1 + hydroxyl radical ([OH]) | 451.2 |
| O-H | NC1CN(C([O])=O)CCO1 + hydrogen atom ([H]) | 452.9 |